**Bonds broken and formed (computed, gas phase, 298.15 K, bond dissociation enthalpies in kcal/mol, from a machine-learned potential, ±0.5 kcal/mol)**

CS(=O)(=O)CC(=O)F + C → CF + CS(=O)(=O)CC=O; broken F-C in CS(=O)(=O)CC(=O)F 120.0, C-H in C 104.7; formed F-C in CF 110.3, C-H in CS(=O)(=O)CC=O 91.0; ΔH 224.7 - 201.3 = 23.4 kcal/mol